Proton affinities (calculated, gas phase, 298.15 K, machine-learned potential, ±0.4 kcal/mol)

CB(C)CCCO

ion formed: atom; proton affinity (kcal/mol)
CB(C)CCC[OH2+]: O; 187.0

CB(C)CN(C)C

CB(C)C[NH+](C)C: N; 232.9